Computed effects of one substituent (isolated molecules, 298.15 K, from a machine-learned potential, ±2 kJ/mol):

Bond dissociation enthalpy:

substituent,molecule,product,bond dissociation enthalpy (kJ/mol)
methylthio,CCOC(=S)CSC,C[CH]OC(=S)CSC + [H],409
H,CCOC(C)=S,C[CH]OC(C)=S + [H],409
carbamoyl,CCOC(=S)CC(N)=O,C[CH]OC(=S)CC(N)=O + [H],409
2-hydroxyethyl,CCOC(=S)CCCO,C[CH]OC(=S)CCCO + [H],409
formyl,CCOC(=S)CC=O,C[CH]OC(=S)CC=O + [H],409
difluoromethyl,CCOC(=S)CC(F)F,C[CH]OC(=S)CC(F)F + [H],409
2-thienyl,CCOC(=S)Cc1cccs1,C[CH]OC(=S)Cc1cccs1 + [H],409
silyl,CCOC(=S)C[SiH3],C[CH]OC(=S)C[SiH3] + [H],410

substituent,molecule,product,bond dissociation enthalpy (kJ/mol)
4-fluorophenyl,CC(C)CC(=O)Cc1ccc(F)cc1,CC(C)C[C]=O + [CH2]c1ccc(F)cc1,301
methoxycarbonyl,COC(=O)CC(=O)CC(C)C,[CH2]C(=O)OC + CC(C)C[C]=O,328
methoxy,COCC(=O)CC(C)C,[CH2]OC + CC(C)C[C]=O,330
carbamoyl,CC(C)CC(=O)CC(N)=O,CC(C)C[C]=O + [CH2]C(N)=O,340
tert-butyl,CC(C)CC(=O)CC(C)(C)C,CC(C)C[C]=O + [CH2]C(C)(C)C,349
methyl,CCC(=O)CC(C)C,[CH2]C + CC(C)C[C]=O,350
isopropyl,CC(C)CC(=O)CC(C)C,[CH2]C(C)C + CC(C)C[C]=O,352
benzyl,CC(C)CC(=O)CCc1ccccc1,CC(C)C[C]=O + [CH2]Cc1ccccc1,356

Deprotonation enthalpy:

substituent,molecule,product,deprotonation enthalpy (kJ/mol)
acetyl,CC(=O)CC(=O)CP(C)C,CC(=O)[CH-]C(=O)CP(C)C,1409
methoxycarbonyl,COC(=O)CC(=O)CP(C)C,COC(=O)[CH-]C(=O)CP(C)C,1423
4-chlorophenyl,CP(C)CC(=O)Cc1ccc(Cl)cc1,CP(C)CC(=O)[CH-]c1ccc(Cl)cc1,1427
2-furyl,CP(C)CC(=O)Cc1ccco1,CP(C)CC(=O)[CH-]c1ccco1,1453
methylthio,CSCC(=O)CP(C)C,CS[CH-]C(=O)CP(C)C,1472
hydroxymethyl,CP(C)CC(=O)CCO,CP(C)CC(=O)[CH-]CO,1479
H,CC(=O)CP(C)C,[CH2-]C(=O)CP(C)C,1518